# Computed bond dissociation enthalpy by substituent (gas phase, 298.15 K, machine-learned potential, ±0.03 eV)

substituent,molecule,product,bond dissociation enthalpy (eV)
amino,Nc1cccc(C(=O)OCCc2ccccc2)c1,Nc1cccc([C]=O)c1 + [O]CCc1ccccc1,4.362
methyl,Cc1cccc(C(=O)OCCc2ccccc2)c1,Cc1cccc([C]=O)c1 + [O]CCc1ccccc1,4.367
H,O=C(OCCc1ccccc1)c1ccccc1,O=[C]c1ccccc1 + [O]CCc1ccccc1,4.371
hydroxy,O=C(OCCc1ccccc1)c1cccc(O)c1,O=[C]c1cccc(O)c1 + [O]CCc1ccccc1,4.377
mercapto,O=C(OCCc1ccccc1)c1cccc(S)c1,O=[C]c1cccc(S)c1 + [O]CCc1ccccc1,4.390
fluoro,O=C(OCCc1ccccc1)c1cccc(F)c1,O=[C]c1cccc(F)c1 + [O]CCc1ccccc1,4.391
chloro,O=C(OCCc1ccccc1)c1cccc(Cl)c1,O=[C]c1cccc(Cl)c1 + [O]CCc1ccccc1,4.396
bromo,O=C(OCCc1ccccc1)c1cccc(Br)c1,O=[C]c1cccc(Br)c1 + [O]CCc1ccccc1,4.397

substituent,molecule,product,bond dissociation enthalpy (eV)
2-furyl,COC(=O)C(=O)CCC(=O)c1ccco1,COC(=O)C(=O)[CH]CC(=O)c1ccco1 + [H],3.940
dimethylphosphino,COC(=O)C(=O)CCC(=O)P(C)C,COC(=O)C(=O)[CH]CC(=O)P(C)C + [H],3.966
4-aminophenyl,COC(=O)C(=O)CCC(=O)c1ccc(N)cc1,COC(=O)C(=O)[CH]CC(=O)c1ccc(N)cc1 + [H],3.977
H,COC(=O)C(=O)CCC=O,COC(=O)C(=O)[CH]CC=O + [H],3.996
silyl,COC(=O)C(=O)CCC(=O)[SiH3],COC(=O)C(=O)[CH]CC(=O)[SiH3] + [H],4.006
2-hydroxyethyl,COC(=O)C(=O)CCC(=O)CCO,COC(=O)C(=O)[CH]CC(=O)CCO + [H],4.011
phenoxy,COC(=O)C(=O)CCC(=O)Oc1ccccc1,COC(=O)C(=O)[CH]CC(=O)Oc1ccccc1 + [H],4.013